Reaction energies (calculated, gas phase, 298.15 K, ±0.03 eV)

reaction,type,heat of reaction (eV)
C=CCSC=Cc1ccncc1 + BrBr ⇌ C=CCSC(Br)C(Br)c1ccncc1,addition of bromine to the C=C bond,-0.961
C=CCSC=Cc1ccncc1 + C ⇌ C=C + CCSC=Cc1ccncc1,exchange of groups with methane,0.238
N#Cc1cocc1O + ClCl ⇌ N#Cc1coc(Cl)c1O + Cl,chlorination of the aromatic ring,-1.082
N#Cc1cocc1O + C ⇌ C#N + Cc1cocc1O,exchange of groups with methane,0.360
CN=C(CF)OC + ClCl ⇌ CN=C(OC)C(F)Cl + Cl,chlorination of a saturated carbon,-1.240
CN=C(CF)OC + C ⇌ CF + CN=C(C)OC,exchange of groups with methane,0.028
C#CN1CNCC(C#Cc2ccccc2)C1 + ClCl ⇌ C#CN1CNCC(C#Cc2ccc(Cl)cc2)C1 + Cl,chlorination of the aromatic ring,-1.356
C#CN1CNCC(C#Cc2ccccc2)C1 + O[N+](=O)[O-] ⇌ C#CN1CNCC(C#Cc2ccc([N+](=O)[O-])cc2)C1 + O,nitration of the aromatic ring with nitric acid,-1.397
C#CC=CCC(C)(C)C + ClCl ⇌ C#CC=CCC(C)(C)CCl + Cl,chlorination of a saturated carbon,-1.246
C#CC=CCC(C)(C)C + Br ⇌ C#CC(Br)CCC(C)(C)C,addition of hydrogen bromide to the C=C bond,-0.465
CCc1cccc(CCC(C)(C)C)c1 + ClCl ⇌ CCc1cccc(C(Cl)CC(C)(C)C)c1 + Cl,chlorination of a saturated carbon,-1.281
CCc1cccc(CCC(C)(C)C)c1 + ClCl ⇌ CCc1cc(Cl)cc(CCC(C)(C)C)c1 + Cl,chlorination of the aromatic ring,-1.303